## Bond lengths and angles of C=CCC(=O)OCCN, computed (gas phase, atoms numbered as in the SMILES, hydrogens last)

bond: length (Å)
- C1=C2: 1.331
- C2-C3: 1.494
- C3-C4: 1.509
- C4=O5: 1.203
- C4-O6: 1.344
- O6-C7: 1.440
- C7-C8: 1.505
- C8-N9: 1.458

angle: value (degrees)
- C1-C2-C3: 123.5
- C2-C3-C4: 112.6
- C3-C4-O5: 125.6
- C3-C4-O6: 110.8
- O5-C4-O6: 123.6
- C4-O6-C7: 114.9
- O6-C7-C8: 106.8
- C7-C8-N9: 109.9